**Geometry (computed, isolated molecules, Å, at the energy minimum)**

CP(C)[C@H]1N[C@H]1CC#N, C6H11N2P:

20
CP(C)[C@H]1N[C@H]1CC#N C6H11N2P
N -3.1849 -0.9226 -1.3915
H 2.7356 -0.6733 0.8760
H -2.7070 2.0619 -0.4637
C -2.6689 0.0541 -1.0502
H 0.8580 -2.3819 0.3984
C -1.9820 1.2562 -0.5753
H -0.4210 -2.2050 -0.8255
H 3.3346 -0.5086 -0.7861
H 0.2346 -0.2656 1.6763
C 0.6237 -1.9978 -0.5958
H -1.2470 1.5590 -1.3190
C -1.2828 0.9874 0.7364
C 0.0438 0.3248 0.7834
H -1.9415 0.7967 1.5745
H 1.2403 -2.5183 -1.3277
H -0.0074 2.0122 1.9628
C 2.6353 -0.1091 -0.0527
N -0.0877 1.7898 0.9779
H 2.8932 0.9330 0.1299
P 0.9312 -0.1931 -0.7281

Rotational constants (GHz): 2.001, 1.028, 0.760

CC(=O)N[C@H]1C[C@H](C#N)[C@H]2C[C@@]12N(C)C, C11H17N3O:

32
CC(=O)N[C@H]1C[C@H](C#N)[C@H]2C[C@@]12N(C)C C11H17N3O
H 2.4468 1.1039 -1.3814
N 0.9119 -0.2515 -1.7972
C 1.9082 -1.1212 0.3447
C 2.8278 0.5915 1.7991
C 0.4396 -0.0689 1.9459
N -1.4889 0.1409 0.3800
H -0.7492 -1.3509 -2.4177
H 2.1921 -1.2561 2.5129
C -0.0587 0.3062 0.5392
H -3.9997 -0.1189 0.0462
H -1.8305 -0.6769 -0.0916
H 0.1120 -2.4081 0.7262
H 0.3495 0.7601 2.6416
C 0.7338 -0.5764 -0.4169
C -3.8284 0.6975 0.7448
H 0.8956 1.8865 -1.7397
H -0.1565 -0.8956 2.3299
C -2.3666 1.0074 0.9502
N 3.5580 1.4886 1.8006
O -1.9891 1.9740 1.5898
C 1.8940 -0.5393 1.7475
H 0.9849 -2.7163 -0.8506
C -0.2993 -0.3732 -2.5903
H 1.8337 1.1395 -3.0400
H -4.2659 0.4417 1.7076
C 1.5487 1.0408 -1.9937
C 0.7747 -2.0337 -0.0417
H -0.0412 -0.2997 -3.6460
H 0.1762 1.3547 0.3482
H -1.0425 0.4033 -2.3662
H 2.8521 -1.2449 -0.1640
H -4.3233 1.5949 0.3828

Rotational constants (GHz): 0.759, 0.491, 0.383

CN[C@H](F)[C@](C)(C(=O)OC)[C@H]1Cc2ccc(OCCN)cc2N1, C16H24FN3O3:

47
CN[C@H](F)[C@](C)(C(=O)OC)[C@H]1Cc2ccc(OCCN)cc2N1 C16H24FN3O3
O -0.3154 1.1526 3.6548
H -1.3648 0.2635 5.2112
C -0.8156 -1.5252 1.4133
C 4.3921 1.5540 3.1129
H 2.9600 -0.5836 2.7479
N 1.0768 -1.4392 0.0035
H -3.4844 -0.8601 -2.4805
H -1.3504 -0.8787 2.1101
O 0.8439 -0.6766 4.2283
O -1.3160 -0.7208 -4.1135
H -3.3474 -1.2003 -0.0443
H -1.0045 -2.5569 1.7131
H 0.7987 -1.0050 -2.7759
H 1.9480 -1.0298 -0.2884
H -3.1085 0.2711 -4.3745
H 1.2281 -1.9877 2.0273
C -2.2357 -0.3407 -6.2493
C -1.3467 -0.9113 -2.7639
C -0.8173 1.1777 4.9971
C -0.0901 -1.0493 -2.1627
H 0.6894 2.2502 1.5845
F 3.2084 0.1184 0.8848
H -1.4715 2.0401 5.0462
C 0.5389 0.1543 3.4084
C -0.0427 -1.2428 -0.7947
H -1.6687 -1.1931 -6.6238
H 5.0409 1.5206 2.2355
C 1.0723 0.1476 1.9816
H 0.0050 1.2736 5.7008
H -3.1566 -1.4833 -4.6635
H 4.6557 0.7281 3.7712
H -2.0071 1.6853 -6.2479
N -1.4775 0.8700 -6.5284
C -2.5185 -0.9669 -2.0141
H -0.5476 1.1715 0.9757
H 2.6583 2.2594 2.2606
H 4.5696 2.4820 3.6499
C -2.5543 -0.5780 -4.7879
H -3.1723 -0.3061 -6.8069
N 2.9752 1.4574 2.7856
C 0.7110 -1.2552 1.4091
C -1.2084 -1.2979 -0.0220
H -0.6337 0.8690 -5.9703
C -2.4365 -1.1632 -0.6277
C 2.5924 0.2590 2.1638
C 0.5246 1.2801 1.1204
H 1.0026 1.2662 0.1430

Rotational constants (GHz): 0.501, 0.115, 0.104

CN[C@H](F)[C@](C)(C(=O)OC)[C@@H]1Cc2ccc(OCCN)cc2N1, C16H24FN3O3:

47
CN[C@H](F)[C@](C)(C(=O)OC)[C@@H]1Cc2ccc(OCCN)cc2N1 C16H24FN3O3
C 0.6008 -2.2353 -0.2113
H 2.6630 -3.9016 -0.1533
C 0.9523 -3.3960 0.7309
C -0.5899 2.7610 1.7206
C -0.7138 2.9967 0.3537
C -0.1262 2.1427 -0.5866
H 2.5830 -1.4196 -0.2300
H 3.7159 -4.9377 1.7274
H 2.1639 -5.7515 1.4549
H 0.9990 -2.3531 -4.2231
C -2.7349 5.9895 -0.1194
H -1.0431 3.4202 2.4430
H 2.5616 -0.2005 1.7393
C 0.7164 0.7948 1.2486
H -1.1507 -1.0018 -0.5921
H -1.2603 5.4271 1.3551
H 0.1114 -3.8496 -3.8936
C 1.5468 -0.4476 1.4243
N -3.8076 5.4728 -0.9561
C 0.1350 1.6455 2.1618
C 0.8367 -2.7121 -1.6397
H -0.7815 -2.3843 -4.3925
O -0.1381 -2.3497 -2.4823
H -1.5135 -2.6731 -0.1605
H -2.7268 4.4202 1.3600
H 0.8982 -0.1130 -1.7760
H -3.1431 6.7517 0.5453
O -1.3994 4.0479 -0.1778
H -0.2374 2.3573 -1.6402
N 2.3113 -3.7292 0.7794
O 1.8266 -3.3015 -2.0039
H -0.9754 -1.5332 1.0779
H -4.5329 5.0642 -0.3806
C 1.5873 -1.0514 0.0008
H 0.2247 1.4595 3.2241
F 0.1433 -4.4957 0.3169
C -0.8513 -1.8342 0.0381
C 0.0694 -2.7655 -3.8405
H -2.0051 6.4809 -0.7631
C -2.0164 4.9546 0.7207
H -3.4472 4.7274 -1.5375
H 1.1385 -1.1359 2.1627
H 2.3173 -4.5147 2.7104
N 1.2733 0.0977 -0.8639
H 0.5989 -3.1746 1.7385
C 0.5826 1.0521 -0.1191
C 2.6376 -4.8012 1.7088

Rotational constants (GHz): 0.521, 0.115, 0.103

COc1nc(S[C@H](Br)c2nc[nH]n2)n(C[C@H](N)O)n1, C8H12BrN7O2S:

31
COc1nc(S[C@H](Br)c2nc[nH]n2)n(C[C@H](N)O)n1 C8H12BrN7O2S
H 4.0417 -1.5201 1.2298
O -3.4570 -0.7204 -0.9539
N 1.9558 -1.8992 0.9946
H -0.6506 0.4924 2.4405
N -1.0730 1.0698 -0.6981
H 2.6824 0.7705 -3.1545
H -1.4755 -1.0205 0.8031
O 0.9427 -0.3517 -2.9833
C 0.3595 0.8882 2.3841
C 0.1329 1.4390 -0.2300
H -2.9715 1.8456 -0.9569
N 1.0946 0.9712 -1.0277
C 1.2966 -0.1706 1.9387
C 3.0292 -1.1947 1.3926
S 0.3884 2.3284 1.2518
N -0.9238 0.3283 -1.8263
C -2.4043 1.3285 -0.1855
C -3.1189 0.0335 0.1920
H 2.6503 -0.8418 -3.9207
H -2.8691 -1.4755 1.5059
H -2.6898 -0.7209 -1.5425
N 2.6509 -0.0891 1.9938
N 0.8229 -1.2549 1.3420
H 2.8169 -0.6797 -2.1491
H -2.2899 1.9667 0.6863
N -2.3476 -0.6698 1.1875
Br 0.8053 1.5760 4.1328
C 0.3956 0.3073 -1.9655
H -4.0696 0.3115 0.6459
C 2.3658 -0.2647 -3.0486
H 1.9091 -2.7831 0.5210

Rotational constants (GHz): 0.380, 0.220, 0.176